Computed torsional profiles (gas phase, the rest relaxed at each angle, atoms numbered as in the SMILES, hydrogens last, from a machine-learned potential, ±0.4 kJ/mol)

**CS(=O)(=O)[C@@H]1C=CC=CC1=O**

C1-S2-C5-C6 angle (degrees): energy (kJ/mol)
0: 29.8
60: 11.7
120: 19.6
180: 1.2
240: 22.3
300: 20.5

**CC(=O)C[C@@H](C)F**

C1-C2-C4-C5 angle (degrees): energy (kJ/mol)
0: 7.0
60: 4.5
120: 0.3
180: 4.0
240: 17.2
300: 5.3

**C=C(C)/C=C/C#N**

0: 16.1
60: 17.0
120: 24.0
180: 0.0
240: 24.0
300: 17.0

**C1O[C@@H]1[C@@H]1CS1**

O2-C3-C4-C5 angle (degrees): energy (kJ/mol)
0: 7.5
60: 6.2
120: 14.6
180: 0.2
240: 11.3
300: 2.6

**CP(C)C[N+](=O)[O-]**

P2-C4-N5-O6 angle (degrees): energy (kJ/mol)
0: 4.8
60: 0.5
120: 0.6
180: 4.8
240: 0.6
300: 0.5